Computed reaction enthalpies from bond strengths (isolated molecules, 298.15 K, bond dissociation enthalpies in kJ/mol, ±1.8 kJ/mol)

CC#CC=CCl + [H][H] → C + C#CC=CCl
Broken: C-C in CC#CC=CCl 517.8, H-H in [H][H] 435.4
Formed: C-H in C 438.0, C-H in C#CC=CCl 547.0
ΔH = 953.2 - 985.0 = -31.8 kJ/mol